Computed enthalpies of homolysis (gas phase, 298.15 K, machine-learned potential, ±1.9 kJ/mol)

**NC(S)C(=O)NCO**

bond	radicals formed	enthalpy of homolysis (kJ/mol)
N-H	NC(S)C(=O)[N]CO + [H]	463
O-H	NC(S)C(=O)NC[O] + [H]	450
N-H	[NH]C(S)C(=O)NCO + [H]	429
C-N	[NH]C(=O)C(N)S + [CH2]O	421
C-N	NC(S)[C]=O + [NH]CO	420
C-O	[CH2]NC(=O)C(N)S + [OH]	386
C-H	NC(S)C(=O)N[CH]O + [H]	385
S-H	NC([S])C(=O)NCO + [H]	373
C-C	N[CH]S + O=[C]NCO	336
C-H	N[C](S)C(=O)NCO + [H]	331
C-N	[NH2] + O=C([CH]S)NCO	308
C-S	N[CH]C(=O)NCO + [SH]	256

**CC(CN)CCCN**

bond	radicals formed	enthalpy of homolysis (kJ/mol)
C-H	[CH2]C(CN)CCCN + [H]	423
N-H	CC(CN)CCC[NH] + [H]	416
N-H	CC(C[NH])CCCN + [H]	413
C-H	CC([CH]CCN)CN + [H]	407
C-H	C[C](CN)CCCN + [H]	406
C-H	CC(CN)C[CH]CN + [H]	406
C-H	CC(CN)CC[CH]N + [H]	386
C-H	CC([CH]N)CCCN + [H]	386
C-C	[CH2]C(C)CN + [CH2]CN	370
C-C	[CH3] + NC[CH]CCCN	369
C-C	C[CH]CN + [CH2]CCN	366
C-N	[CH2]C(C)CCCN + [NH2]	358
C-N	[CH2]CCC(C)CN + [NH2]	357
C-C	[CH2]CC(C)CN + [CH2]N	340
C-C	C[CH]CCCN + [CH2]N	335

**CC(=O)NC=C(C)C**

bond	radicals formed	enthalpy of homolysis (kJ/mol)
C-N	CC([NH])=O + [CH]=C(C)C	459
C-H	CC(=O)N[C]=C(C)C + [H]	453
C-C	C[C]=CNC(C)=O + [CH3]	418
C-H	[CH2]C(=O)NC=C(C)C + [H]	409
N-H	CC(=O)[N]C=C(C)C + [H]	377
C-C	[CH3] + CC(C)=CN[C]=O	371
C-H	[CH2]C(C)=CNC(C)=O + [H]	358
C-N	C[C]=O + CC(C)=C[NH]	329

**CC(C)(C)C(O)CCF**

bond	radicals formed	enthalpy of homolysis (kJ/mol)
C-F	[CH2]CC(O)C(C)(C)C + [F]	473
O-H	CC(C)(C)C([O])CCF + [H]	441
C-H	[CH2]C(C)(C)C(O)CCF + [H]	427
C-H	CC(C)(C)C(O)[CH]CF + [H]	424
C-H	CC(C)(C)C(O)C[CH]F + [H]	418
C-O	CC(C)(C)[CH]CCF + [OH]	402
C-H	CC(C)(C)[C](O)CCF + [H]	391
C-C	[CH2]C(O)C(C)(C)C + [CH2]F	386
C-C	CC(C)(C)[CH]O + [CH2]CF	365
C-C	[CH3] + C[C](C)C(O)CCF	364
C-C	C[C](C)C + O[CH]CCF	343

**COCOC(=O)NCO**

bond	radicals formed	enthalpy of homolysis (kJ/mol)
N-H	COCOC(=O)[N]CO + [H]	457
O-H	COCOC(=O)NC[O] + [H]	445
C-N	COCO[C]=O + [NH]CO	424
C-N	COCOC([NH])=O + [CH2]O	411
C-H	[CH2]OCOC(=O)NCO + [H]	410
C-H	CO[CH]OC(=O)NCO + [H]	410
C-O	COC[O] + O=[C]NCO	406
C-H	COCOC(=O)N[CH]O + [H]	395
C-O	[CH2]NC(=O)OCOC + [OH]	386
C-O	[CH2]OC + [O]C(=O)NCO	379
C-O	C[O] + [CH2]OC(=O)NCO	371
C-O	[CH3] + [O]COC(=O)NCO	343

**N=C(S)CC1CO1**

bond	radicals formed	enthalpy of homolysis (kJ/mol)
C-H	N=C(S)CC1[CH]O1 + [H]	437
C-H	N=C(S)C[C]1CO1 + [H]	431
N-H	[N]=C(S)CC1CO1 + [H]	390
C-H	N=C(S)[CH]C1CO1 + [H]	383
C-C	[CH2]C(=N)S + [CH]1CO1	376
S-H	N=C([S])CC1CO1 + [H]	367
C-C	N=[C]S + [CH2]C1CO1	357
C-S	N=[C]CC1CO1 + [SH]	323

**COC(=O)CC(C)=O**

bond	radicals formed	enthalpy of homolysis (kJ/mol)
C-O	C[O] + CC(=O)C[C]=O	418
C-H	[CH2]OC(=O)CC(C)=O + [H]	418
C-H	[CH2]C(=O)CC(=O)OC + [H]	402
C-H	COC(=O)[CH]C(C)=O + [H]	385
C-O	[CH3] + CC(=O)CC([O])=O	371
C-C	CO[C]=O + [CH2]C(C)=O	360
C-C	COC(=O)C[C]=O + [CH3]	357
C-C	[CH2]C(=O)OC + C[C]=O	326

**OCCN1CC1**

bond	radicals formed	enthalpy of homolysis (kJ/mol)
O-H	[O]CCN1CC1 + [H]	447
C-H	OCCN1[CH]C1 + [H]	438
C-O	[OH] + [CH2]CN1CC1	403
C-H	OC[CH]N1CC1 + [H]	402
C-H	O[CH]CN1CC1 + [H]	395
C-C	[CH2]O + [CH2]N1CC1	354
C-N	[CH2]CO + C1C[N]1	340